Calculated positions (Å), relaxed molecules. Atoms in the order of the SMILES, hydrogens last

# COc1ccc(CO[SiH2][SiH3])cc1

atom x y z
C1 -3.21 1.61 -1.85
O2 -2.68 0.30 -1.73
C3 -1.38 0.20 -1.36
C4 -0.89 -1.11 -1.24
C5 0.42 -1.32 -0.87
C6 1.28 -0.24 -0.60
C7 2.69 -0.50 -0.16
O8 2.76 -1.23 1.06
Si9 2.08 -0.68 2.46
Si10 -0.25 -0.88 2.56
C11 0.77 1.04 -0.72
C12 -0.55 1.28 -1.11
H13 -4.25 1.49 -2.13
H14 -2.69 2.17 -2.62
H15 -3.15 2.14 -0.90
H16 -1.56 -1.93 -1.44
H17 0.79 -2.33 -0.77
H18 3.22 -1.09 -0.90
H19 3.21 0.46 -0.04
H20 2.45 0.75 2.65
H21 2.69 -1.49 3.53
H22 -0.67 -2.24 2.17
H23 -0.94 0.11 1.72
H24 -0.66 -0.67 3.97
H25 1.42 1.89 -0.51
H26 -0.90 2.29 -1.19

Aromatic bonds: C3:C4, C3:C12, C4:C5, C5:C6, C6:C11, C11:C12

Angles: C1–O2–C3 117°, O2–C3–C4 115°, O2–C3–C12 125°, C4–C3–C12 120°, C3–C4–C5 120°, C4–C5–C6 121°, C5–C6–C7 120°, C5–C6–C11 118°, C7–C6–C11 122°, C6–C7–O8 113°, C7–O8–Si9 122°, O8–Si9–Si10 115°, C6–C11–C12 122°, C3–C12–C11 119°

# O/C=C/C=C\C=C\c1ccco1

atom x y z
O1 -0.91 -0.01 -5.11
C2 -1.31 -0.78 -4.07
C3 -0.96 -0.62 -2.79
C4 -1.45 -1.51 -1.76
C5 -1.17 -1.45 -0.44
C6 -0.33 -0.47 0.20
C7 -0.09 -0.47 1.53
C8 0.74 0.47 2.23
C9 1.06 0.58 3.55
C10 1.94 1.71 3.66
C11 2.08 2.19 2.40
O12 1.36 1.45 1.52
H13 -0.32 0.68 -4.78
H14 -1.96 -1.57 -4.40
H15 -0.29 0.19 -2.52
H16 -2.10 -2.31 -2.10
H17 -1.62 -2.19 0.21
H18 0.14 0.30 -0.40
H19 -0.55 -1.23 2.15
H20 0.72 -0.06 4.34
H21 2.40 2.10 4.55
H22 2.62 3.02 1.99

Double bonds: C2=C3, C4=C5, C6=C7
Aromatic bonds: C8:C9, C8:O12, C9:C10, C10:C11, C11:O12

Angles: O1–C2–C3 126°, C2–C3–C4 121°, C3–C4–C5 127°, C4–C5–C6 126°, C5–C6–C7 123°, C6–C7–C8 126°, C7–C8–C9 131°, C7–C8–O12 119°, C9–C8–O12 110°, C8–C9–C10 106°, C9–C10–C11 106°, C10–C11–O12 111°, C8–O12–C11 107°

C2=C3 E: O1 and C4 on opposite sides
C4=C5 Z: C3 and C6 on the same side
C6=C7 E: C5 and C8 on opposite sides